**Tautomers, computed (gas phase, 298.15 K, ±2 kJ/mol)**

tautomer A: tautomer B, ΔH (A to B) (kJ/mol), ΔG (A to B) (kJ/mol), B at equilibrium (%)
CN(C)CC(=O)C1=CC=CC(=S)C1: CN(C)CC(=O)c1cccc(S)c1, -99, -99, >99
CN(C)C=C(O)c1cccc(S)c1: CN(C)CC(=O)c1cccc(S)c1, -22, -21, >99
CN(C)C=C(O)C1=CC=CC(=S)C1: CN(C)CC(=O)c1cccc(S)c1, -113, -113, >99
CN(C)C=C(O)c1cccc([N+](=O)[O-])c1: CN(C)CC(=O)c1cccc([N+](=O)[O-])c1, -20, -20, >99
CN(C)C=C(O)c1ccccc1: CN(C)CC(=O)c1ccccc1, -23, -23, >99
CN(C)c1cccc(C(O)=CBr)c1: CN(C)c1cccc(C(=O)CBr)c1, -33, -33, >99
CN(C)c1cccc(C(O)=CC(=O)O)c1: CN(C)c1cccc(C(=O)CC(=O)O)c1, 7, 3, 20
CN(C)c1cccc(C(=O)C=C(O)O)c1: CN(C)c1cccc(C(=O)CC(=O)O)c1, -20, -24, >99
CN(C)c1cccc(C(O)=CC(F)(F)F)c1: CN(C)c1cccc(C(=O)CC(F)(F)F)c1, -39, -40, >99